Computed bond dissociation enthalpies of C=Cc1nc(N)co1 (gas phase, 298.15 K, ±1.9 kJ/mol):

{"bond": "C-C", "radicals_formed": "vinyl radical ([CH]=C) + Nc1co[c]n1", "bond_dissociation_enthalpy_kj_per_mol": 525.4}
{"bond": "C-N", "radicals_formed": "C=Cc1n[c]co1 + amino radical ([NH2])", "bond_dissociation_enthalpy_kj_per_mol": 460.7}
{"bond": "C-H", "radicals_formed": "[CH]=Cc1nc(N)co1 + hydrogen atom ([H])", "bond_dissociation_enthalpy_kj_per_mol": 472.4}
{"bond": "C-H", "radicals_formed": "C=[C]c1nc(N)co1 + hydrogen atom ([H])", "bond_dissociation_enthalpy_kj_per_mol": 444.6}
{"bond": "N-H", "radicals_formed": "C=Cc1nc([NH])co1 + hydrogen atom ([H])", "bond_dissociation_enthalpy_kj_per_mol": 365.1}
{"bond": "C-H", "radicals_formed": "C=Cc1nc(N)[c]o1 + hydrogen atom ([H])", "bond_dissociation_enthalpy_kj_per_mol": 481.0}